# Enthalpies of isomers (calculated, isolated molecules, 298.15 K, ±0.3 kcal/mol)

## C3H4BF3O2

{"isomer": "OB(O)/C=C/C(F)(F)F", "enthalpy_above_the_lowest_of_these_kcal_per_mol": 0.0}
{"isomer": "OB(O)/C=C\\C(F)(F)F", "enthalpy_above_the_lowest_of_these_kcal_per_mol": 2.2}

## C17H21N5O2

{"isomer": "O=C(CCN[C@H]1NC[C@H]2CCC[C@@H]2O1)c1ncnc2ncccc12", "enthalpy_above_the_lowest_of_these_kcal_per_mol": 3.6}
{"isomer": "O=C(CCN[C@H]1NC[C@@H]2CCC[C@H]2O1)c1ncnc2ncccc12", "enthalpy_above_the_lowest_of_these_kcal_per_mol": 5.1}
{"isomer": "O=C(CCN[C@H]1NC[C@@H]2CCC[C@@H]2O1)c1ncnc2ncccc12", "enthalpy_above_the_lowest_of_these_kcal_per_mol": 4.6}
{"isomer": "O=C(CCN[C@H]1NC[C@H]2CCC[C@H]2O1)c1ncnc2ncccc12", "enthalpy_above_the_lowest_of_these_kcal_per_mol": 0.0}